# Conformers (computed, isolated molecules, atoms numbered as in the SMILES, hydrogens last, from a machine-learned potential, ±0.4 kJ/mol)

## O=C(CC1CC1)O/N=C\Cl

conformer,shape,energy above the lowest (kJ/mol)
1,O1-C2-C3-C4 -8°; C2-C3-C4-C5 -86°; O1-C2-O7-N8 -1°; C2-O7-N8-C9 -179°,0.00
2,O1-C2-C3-C4 -24°; C2-C3-C4-C5 -157°; O1-C2-O7-N8 -5°; C2-O7-N8-C9 175°,0.07
3,O1-C2-C3-C4 -82°; C2-C3-C4-C5 -81°; O1-C2-O7-N8 3°; C2-O7-N8-C9 -180°,0.28
4,O1-C2-C3-C4 -107°; C2-C3-C4-C5 78°; O1-C2-O7-N8 1°; C2-O7-N8-C9 178°,0.50
5,O1-C2-C3-C4 -111°; C2-C3-C4-C5 78°; O1-C2-O7-N8 0°; C2-O7-N8-C9 175°,0.54

## O=C(CC1CC1)O/N=C/Oc1ccccc1

conformer,shape,energy above the lowest (kJ/mol)
1,O1-C2-C3-C4 -24°; C2-C3-C4-C5 -89°; O1-C2-O7-N8 -11°; C2-O7-N8-C9 140°; N8-C9-O10-C11 3°,0.00
2,O1-C2-C3-C4 -103°; C2-C3-C4-C5 72°; O1-C2-O7-N8 179°; C2-O7-N8-C9 175°; N8-C9-O10-C11 -3°,0.03
3,O1-C2-C3-C4 4°; C2-C3-C4-C5 157°; O1-C2-O7-N8 -179°; C2-O7-N8-C9 -178°; N8-C9-O10-C11 0°,0.24
4,O1-C2-C3-C4 7°; C2-C3-C4-C5 85°; O1-C2-O7-N8 3°; C2-O7-N8-C9 -169°; N8-C9-O10-C11 -2°,1.61
5,O1-C2-C3-C4 -14°; C2-C3-C4-C5 -158°; O1-C2-O7-N8 1°; C2-O7-N8-C9 -169°; N8-C9-O10-C11 -2°,1.71

## O=C(CC1CCC1)O/N=C\CO

conformer,shape,energy above the lowest (kJ/mol)
1,O1-C2-C3-C4 -5°; C2-C3-C4-C5 -69°; O1-C2-O8-N9 -177°; C2-O8-N9-C10 -179°; N9-C10-C11-O12 -60°,0.00
2,O1-C2-C3-C4 1°; C2-C3-C4-C5 71°; O1-C2-O8-N9 -179°; C2-O8-N9-C10 -179°; N9-C10-C11-O12 -60°,0.02
3,O1-C2-C3-C4 -98°; C2-C3-C4-C5 167°; O1-C2-O8-N9 180°; C2-O8-N9-C10 179°; N9-C10-C11-O12 60°,2.12
4,O1-C2-C3-C4 4°; C2-C3-C4-C5 74°; O1-C2-O8-N9 178°; C2-O8-N9-C10 179°; N9-C10-C11-O12 60°,3.07
5,O1-C2-C3-C4 -45°; C2-C3-C4-C5 63°; O1-C2-O8-N9 -12°; C2-O8-N9-C10 78°; N9-C10-C11-O12 -106°; hydrogen bond O12-H···O1 2.02 Å,3.85